Bond lengths and angles (computed, isolated molecules, atoms numbered as in the SMILES, hydrogens last)

**CCN(C)/C=C/Br**

| bond | length (Å) |
| --- | --- |
| C1-C2 | 1.523 |
| C2-N3 | 1.456 |
| N3-C4 | 1.445 |
| N3-C5 | 1.379 |
| C5=C6 | 1.340 |
| C6-Br7 | 1.886 |
| C1-H8 | 1.089 |
| C1-H9 | 1.089 |
| C1-H10 | 1.090 |
| C2-H11 | 1.090 |
| C2-H12 | 1.091 |
| C4-H13 | 1.097 |
| C4-H14 | 1.088 |
| C4-H15 | 1.089 |
| C5-H16 | 1.083 |
| C6-H17 | 1.076 |

| angle | value (degrees) |
| --- | --- |
| C1-C2-N3 | 114.2 |
| C2-N3-C4 | 115.8 |
| C2-N3-C5 | 115.8 |
| C4-N3-C5 | 116.8 |
| N3-C5-C6 | 126.0 |
| C5-C6-Br7 | 120.3 |

**CCN(C)/C=C\Br**

| bond | length (Å) |
| --- | --- |
| C1-C2 | 1.523 |
| C2-N3 | 1.456 |
| N3-C4 | 1.451 |
| N3-C5 | 1.373 |
| C5=C6 | 1.343 |
| C6-Br7 | 1.889 |
| C1-H8 | 1.089 |
| C1-H9 | 1.090 |
| C1-H10 | 1.089 |
| C2-H11 | 1.091 |
| C2-H12 | 1.085 |
| C4-H13 | 1.088 |
| C4-H14 | 1.095 |
| C4-H15 | 1.089 |
| C5-H16 | 1.084 |
| C6-H17 | 1.076 |

| angle | value (degrees) |
| --- | --- |
| C1-C2-N3 | 113.8 |
| C2-N3-C4 | 114.5 |
| C2-N3-C5 | 121.5 |
| C4-N3-C5 | 115.5 |
| N3-C5-C6 | 134.4 |
| C5-C6-Br7 | 129.3 |

**CC(=O)NN1CCN=N1**

| bond | length (Å) |
| --- | --- |
| C1-C2 | 1.506 |
| C2=O3 | 1.212 |
| C2-N4 | 1.376 |
| N4-N5 | 1.379 |
| N5-C6 | 1.469 |
| C6-C7 | 1.518 |
| C7-N8 | 1.487 |
| N8=N9 | 1.234 |
| N9-N5 | 1.422 |
| C1-H10 | 1.086 |
| C1-H11 | 1.088 |
| C1-H12 | 1.088 |
| N4-H13 | 1.004 |
| C6-H14 | 1.089 |
| C6-H15 | 1.085 |
| C7-H16 | 1.090 |
| C7-H17 | 1.085 |

| angle | value (degrees) |
| --- | --- |
| C1-C2-O3 | 123.4 |
| C1-C2-N4 | 114.5 |
| O3-C2-N4 | 122.1 |
| C2-N4-N5 | 121.7 |
| N4-N5-C6 | 117.2 |
| N4-N5-N9 | 112.4 |
| C6-N5-N9 | 107.4 |
| N5-C6-C7 | 99.1 |
| C6-C7-N8 | 103.9 |
| C7-N8-N9 | 110.4 |
| N8-N9-N5 | 111.4 |

**N#CCc1ncccc1C1CC1**

| bond | length (Å) |
| --- | --- |
| N1#C2 | 1.156 |
| C2-C3 | 1.464 |
| C3-C4 | 1.513 |
| C4:N5 | 1.332 |
| N5:C6 | 1.336 |
| C6:C7 | 1.386 |
| C7:C8 | 1.389 |
| C8:C9 | 1.390 |
| C9-C10 | 1.487 |
| C10-C11 | 1.510 |
| C11-C12 | 1.503 |
| C9:C4 | 1.403 |
| C12-C10 | 1.500 |
| C3-H13 | 1.087 |
| C3-H14 | 1.091 |
| C6-H15 | 1.082 |
| C7-H16 | 1.080 |
| C8-H17 | 1.081 |
| C10-H18 | 1.082 |
| C11-H19 | 1.080 |
| C11-H20 | 1.079 |
| C12-H21 | 1.080 |
| C12-H22 | 1.079 |

| angle | value (degrees) |
| --- | --- |
| N1-C2-C3 | 178.8 |
| C2-C3-C4 | 112.3 |
| C3-C4-N5 | 115.2 |
| C3-C4-C9 | 120.9 |
| N5-C4-C9 | 123.9 |
| C4-N5-C6 | 117.9 |
| N5-C6-C7 | 123.1 |
| C6-C7-C8 | 118.4 |
| C7-C8-C9 | 119.8 |
| C8-C9-C10 | 122.2 |
| C8-C9-C4 | 117.0 |
| C10-C9-C4 | 120.8 |
| C9-C10-C11 | 119.6 |
| C9-C10-C12 | 120.7 |